**Computed conformers (gas phase, atoms numbered as in the SMILES, hydrogens last, from a machine-learned potential, ±0.4 kJ/mol)**

OB(O)[C@H]1C[C@@H]2CCC[C@@H]2CS1:

conformer: shape | energy above the lowest (kJ/mol)
1: H13-O1-B2-O3 2°; O1-B2-O3-H14 -2°; O1-B2-C4-C5 -44°; B2 on C4 equatorial; C7 on C6 axial; C9 on C10 equatorial | 0.0
2: H13-O1-B2-O3 -2°; O1-B2-O3-H14 1°; O1-B2-C4-C5 168°; B2 on C4 equatorial; C7 on C6 axial; C9 on C10 equatorial | 0.2
3: H13-O1-B2-O3 5°; O1-B2-O3-H14 -5°; O1-B2-C4-C5 -32° | 4.0
4: H13-O1-B2-O3 2°; O1-B2-O3-H14 -4°; O1-B2-C4-C5 -12° | 6.7
5: H13-O1-B2-O3 -4°; O1-B2-O3-H14 1°; O1-B2-C4-C5 171° | 9.9

OB(O)[C@H]1C[C@H]2CCCC[C@H]21:

1: H12-O1-B2-O3 0°; O1-B2-O3-H13 -179°; O1-B2-C4-C5 -169° | 0.0
2: H12-O1-B2-O3 0°; O1-B2-O3-H13 -1°; O1-B2-C4-C5 -5° | 9.5
3: H12-O1-B2-O3 0°; O1-B2-O3-H13 -179°; O1-B2-C4-C5 178° | 9.7
4: H12-O1-B2-O3 0°; O1-B2-O3-H13 -2°; O1-B2-C4-C5 8° | 12.5

OB(O)[C@H]1C[C@H]2CCCC[C@@H]21:

1: H12-O1-B2-O3 -179°; O1-B2-O3-H13 179°; O1-B2-C4-C5 -139°; C5 on C6 equatorial; C4 on C11 equatorial | 0.0
2: H12-O1-B2-O3 179°; O1-B2-O3-H13 -180°; O1-B2-C4-C5 -87°; C5 on C6 equatorial; C4 on C11 equatorial | 0.7
3: H12-O1-B2-O3 0°; O1-B2-O3-H13 0°; O1-B2-C4-C5 -44°; C5 on C6 equatorial; C4 on C11 equatorial | 4.1
4: H12-O1-B2-O3 0°; O1-B2-O3-H13 0°; O1-B2-C4-C5 -35°; C5 on C6 equatorial; C4 on C11 equatorial | 4.2

OB(O)[C@H]1C[C@@H]2CCCC[C@H]21:

1: H12-O1-B2-O3 -179°; O1-B2-O3-H13 0°; O1-B2-C4-C5 -171°; C5 on C6 equatorial; C4 on C11 equatorial | 0.0
2: H12-O1-B2-O3 -180°; O1-B2-O3-H13 -178°; O1-B2-C4-C5 27°; C5 on C6 equatorial; C4 on C11 equatorial | 7.6
3: H12-O1-B2-O3 -1°; O1-B2-O3-H13 0°; O1-B2-C4-C5 177°; C5 on C6 equatorial; C4 on C11 equatorial | 13.1